Reaction energies (calculated, gas phase, 298.15 K, from a machine-learned potential, ±0.6 kcal/mol):

reaction: type; ΔH (kcal/mol); ΔG (kcal/mol)
- CN(C)C(=O)C[N+](=O)[O-] + C → CC[N+](=O)[O-] + CN(C)C=O: exchange of groups with methane; 1.1; -1.4
- CN(C)CC(=O)Br + C → CC(=O)Br + CN(C)C: exchange of groups with methane; 3.4; 1.9
- CN(C)CC(=O)C(F)F + CN → CN=C(CN(C)C)C(F)F + O: imine formation with methylamine; -5.8; -4.3
- CN(C)CC(=O)CCl + O → CN(C)CC(O)(O)CCl: hydration of the carbonyl group; -10.3; 2.0
- CN(C)CC(=O)S(C)=O + C → CCN(C)C + CS(=O)C=O: exchange of groups with methane; 10.6; 8.2
- CN(C)CC(N)=O + C → CCN(C)C + NC=O: exchange of groups with methane; 10.4; 8.1
- COC(=O)C(C)=O + C → CC + COC(=O)C=O: exchange of groups with methane; 10.9; 10.2
- COC(=O)CB(O)O + O → CO + O=C(O)CB(O)O: hydrolysis of the C(=O)-O bond; 5.1; 3.7
- COC(=O)CBr + O → CO + O=C(O)CBr: hydrolysis of the C(=O)-O bond; 5.6; 4.5
- COC(=O)CC(C)(C)C + C → CC + COC(=O)CC(C)C: exchange of groups with methane; 4.3; 2.9
- COC(=O)CC1CCC1 + ClCl → COC(=O)CC1CCC1Cl + Cl: chlorination of a saturated carbon; -32.7; -32.2
- COC(=O)CCC(C)=O + C → CC(C)=O + CCC(=O)OC: exchange of groups with methane; 3.9; 1.2